Vibrations of CC#C[C@@H]1N[C@@H]1c1ccccc1, C11H11N (calculated, gas phase, harmonic):

Vibrational wavenumbers, cm⁻¹: 18, 36, 48, 114, 133, 206, 243, 312, 341, 403, 412, 471, 509, 559, 625, 629, 708, 723, 759, 814, 861, 880, 900, 932, 950, 990, 1006, 1018, 1049, 1056, 1057, 1073, 1101, 1125, 1167, 1172, 1194, 1218, 1223, 1263, 1332, 1355, 1414, 1419, 1451, 1491, 1492, 1492, 1537, 1633, 1656, 2323, 3048, 3122, 3124, 3139, 3154, 3168, 3181, 3192, 3204, 3211, 3525
Zero-point energy: 5.143 eV
Entropy at 298.15 K (vibrations below 60 cm^-1 counted as 60): 440.2 J/(mol K)
Rotational constants (GHz): 1.282, 0.712, 0.541